Relaxed molecules: computed positions (nm); atoms in the order of the SMILES, hydrogens last

{"atoms": ["O", "C", "C", "C", "C", "O", "C", "O", "O", "C", "C", "C", "N", "C", "C", "H", "H", "H", "H", "H", "H", "H", "H", "H"],
 "positions": [[0.1417, -0.0093, -0.0159], [0.0232, 0.0181, -0.0326], [-0.058, 0.0792, 0.0738], [-0.0363, 0.0593, 0.2045], [0.0667, -0.0292, 0.2692], [0.0136, -0.0829, 0.387], [0.1928, 0.0515, 0.3032], [0.2211, 0.0738, 0.4181], [0.2655, 0.0933, 0.2011], [-0.0406, -0.0104, -0.1641], [0.0402, -0.0366, -0.2746], [-0.0206, -0.0644, -0.3961], [-0.1531, -0.069, -0.4134], [-0.2295, -0.0449, -0.3067], [-0.1787, -0.0146, -0.1808], [-0.1411, 0.1413, 0.0432], [-0.1016, 0.1075, 0.2763], [0.096, -0.1095, 0.2011], [0.0675, -0.046, 0.4586], [0.2269, 0.0589, 0.1176], [0.1477, -0.0346, -0.2647], [0.0394, -0.0843, -0.4838], [-0.3364, -0.0498, -0.3225], [-0.2462, 0.0026, -0.0983]]}

SMILES: O=C(/C=C\[C@H](O)C(=O)O)c1ccncc1


{"atoms": ["C", "C", "O", "N", "C", "F", "C", "C", "Cl", "H", "H", "H", "H", "H", "H", "H", "H", "H"],
 "positions": [[0.0378, 0.0891, -0.2817], [0.0491, -0.0262, -0.1855], [0.0929, -0.1345, -0.2182], [0.0068, 0.0006, -0.0575], [0.0017, -0.1011, 0.0407], [-0.1249, -0.1609, 0.0413], [0.0293, -0.0529, 0.1819], [-0.0788, 0.0332, 0.2437], [-0.0845, 0.1995, 0.1755], [0.1317, 0.0985, -0.3355], [-0.0402, 0.066, -0.3539], [0.0141, 0.1832, -0.2325], [-0.032, 0.0908, -0.0359], [0.0718, -0.1785, 0.0107], [0.0376, -0.1419, 0.2446], [0.1255, -0.0019, 0.1843], [-0.1773, -0.0096, 0.2281], [-0.0612, 0.0464, 0.3499]]}

SMILES: CC(=O)N[C@H](F)CCCl


{"atoms": ["O", "C", "Br", "C", "O", "N", "O", "O"],
 "positions": [[-0.2033, -0.0361, 0.0756], [-0.0927, 0.0039, 0.0847], [-0.0361, 0.149, 0.197], [0.0275, -0.0601, 0.0163], [0.087, -0.1552, 0.0515], [0.0653, 0.015, -0.1123], [0.1651, -0.0205, -0.1703], [-0.0128, 0.104, -0.1426]]}

SMILES: O=C(Br)C(=O)[N+](=O)[O-]


{"atoms": ["C", "S", "O", "C", "N", "C", "C", "C", "C", "C", "C", "N", "C", "C", "H", "H", "H", "H", "H", "H", "H", "H", "H", "H"],
 "positions": [[0.003, -0.3332, -0.1756], [-0.0604, -0.1736, -0.1226], [-0.1661, -0.1348, -0.2187], [0.0857, -0.0824, -0.172], [0.1966, -0.0863, -0.0774], [0.124, 0.0397, -0.0967], [0.0437, 0.0908, 0.0177], [-0.0469, 0.1945, -0.0045], [-0.1243, 0.2436, 0.0993], [-0.1108, 0.1889, 0.2271], [-0.1907, 0.2394, 0.3351], [-0.2551, 0.2803, 0.4223], [-0.0204, 0.0853, 0.25], [0.0565, 0.0365, 0.1452], [-0.0739, -0.4068, -0.1539], [0.0218, -0.3291, -0.2828], [0.0937, -0.3553, -0.1196], [0.1035, -0.0861, -0.2791], [0.2852, -0.0857, -0.1264], [0.1723, 0.1161, -0.1566], [-0.058, 0.2357, -0.1038], [-0.1951, 0.3234, 0.0823], [-0.0108, 0.0436, 0.3492], [0.1263, -0.0443, 0.1612]]}

SMILES: C[S@](=O)[C@@H]1N[C@@H]1c1ccc(C#N)cc1


{"atoms": ["O", "N", "O", "C", "C", "C", "C", "C", "C", "N", "O", "C", "C", "O", "C", "C", "H", "H", "H", "H", "H", "H", "H", "H", "H", "H"],
 "positions": [[0.1796, -0.4116, 0.1945], [0.1476, -0.3052, 0.2452], [0.179, -0.2694, 0.3577], [0.0656, -0.2135, 0.1651], [0.0282, -0.2514, 0.0372], [-0.0489, -0.1638, -0.038], [-0.0878, -0.0405, 0.014], [-0.1702, 0.0562, -0.0676], [-0.0944, 0.1817, -0.0994], [-0.1291, 0.2875, -0.0366], [-0.0482, 0.3967, -0.0726], [0.0143, 0.1797, -0.2007], [0.1369, 0.1015, -0.1805], [0.0337, 0.055, -0.2676], [-0.0482, -0.0053, 0.1432], [0.0286, -0.0916, 0.2199], [0.0595, -0.3472, -0.0014], [-0.0776, -0.1905, -0.1387], [-0.2013, 0.0084, -0.1603], [-0.259, 0.0853, -0.0116], [-0.0872, 0.4684, -0.0222], [0.0198, 0.267, -0.2641], [0.2274, 0.1338, -0.23], [0.1489, 0.0444, -0.0893], [-0.0777, 0.0907, 0.1834], [0.0599, -0.0663, 0.32]]}

SMILES: O=[N+]([O-])c1ccc(C/C(=N/O)[C@H]2CO2)cc1


{"atoms": ["C", "C", "C", "C", "C", "C", "C", "C", "C", "N", "O", "O", "C", "C", "H", "H", "H", "H", "H", "H", "H", "H", "H", "H", "H"],
 "positions": [[0.171, -0.258, -0.3074], [0.1048, -0.184, -0.1947], [0.1161, -0.0456, -0.1826], [0.0563, 0.0226, -0.0773], [-0.0168, -0.0464, 0.0193], [-0.082, 0.0236, 0.1332], [-0.0162, 0.1467, 0.1873], [-0.1414, 0.1587, 0.1081], [-0.1366, 0.2091, 0.2477], [-0.1311, 0.356, 0.2614], [-0.1869, 0.4034, 0.359], [-0.0718, 0.4198, 0.1756], [-0.0286, -0.1848, 0.0075], [0.0312, -0.2523, -0.0981], [0.212, -0.1891, -0.3808], [0.2526, -0.3203, -0.2705], [0.1002, -0.3235, -0.3581], [0.1725, 0.0098, -0.2566], [0.0667, 0.1301, -0.0708], [-0.1327, -0.0424, 0.2032], [0.0816, 0.1882, 0.1717], [-0.1629, 0.2115, 0.0171], [-0.1926, 0.1666, 0.33], [-0.0853, -0.2398, 0.0814], [0.0205, -0.3599, -0.1054]]}

SMILES: Cc1ccc([C@H]2[C@H]3[C@@H]2[C@@H]3[N+](=O)[O-])cc1